**Conformers (calculated, isolated molecules, atoms numbered as in the SMILES, hydrogens last, from a machine-learned potential, ±0.1 kcal/mol)**

C[S@](=O)[C@@H]1CCC=C1C1CCC1

conformer: shape, relative energy (kcal/mol)
1: C1-S2-C4-C5 -79°; C7-C8-C9-C10 118°, 0.00
2: C1-S2-C4-C5 -67°; C7-C8-C9-C10 11°, 0.05
3: C1-S2-C4-C5 57°; C7-C8-C9-C10 -1°, 0.22
4: C1-S2-C4-C5 -78°; C7-C8-C9-C10 -79°, 1.23

C[S@](=O)[C@H]1CCC=C1Cc1ccccc1

1: C1-S2-C4-C5 -66°; C7-C8-C9-C10 -121°; C8-C9-C10-C11 -99°, 0.00
2: C1-S2-C4-C5 -66°; C7-C8-C9-C10 -122°; C8-C9-C10-C11 -95°, 0.01
3: C1-S2-C4-C5 -63°; C7-C8-C9-C10 1°; C8-C9-C10-C11 92°, 1.14
4: C1-S2-C4-C5 75°; C7-C8-C9-C10 -4°; C8-C9-C10-C11 -89°, 1.75

C[S@](=O)[C@@H]1CCC=C1Cc1ccccc1

1: C1-S2-C4-C5 -80°; C7-C8-C9-C10 125°; C8-C9-C10-C11 -77°, 0.00
2: C1-S2-C4-C5 -82°; C7-C8-C9-C10 -4°; C8-C9-C10-C11 90°, 1.09
3: C1-S2-C4-C5 58°; C7-C8-C9-C10 3°; C8-C9-C10-C11 -91°, 1.43
4: C1-S2-C4-C5 61°; C7-C8-C9-C10 -103°; C8-C9-C10-C11 -108°, 1.59

C[S@](=O)[C@H]1CCC=C1c1ccc(Cl)cc1

1: C1-S2-C4-C5 175°; C7-C8-C9-C10 -144°, 0.00
2: C1-S2-C4-C5 76°; C7-C8-C9-C10 -152°, 0.16
3: C1-S2-C4-C5 -85°; C7-C8-C9-C10 -18°, 0.25

C[S@](=O)[C@@H]1CCC=C1c1ccc(Cl)cc1

1: C1-S2-C4-C5 64°; C7-C8-C9-C10 -15°, 0.00
2: C1-S2-C4-C5 175°; C7-C8-C9-C10 144°, 0.40
3: C1-S2-C4-C5 -82°; C7-C8-C9-C10 -158°, 1.16

CSC1=CCCC1

1: C1-S2-C3-C4 0°, 0.00
2: C1-S2-C3-C4 141°, 2.10